Computed reaction thermochemistry (isolated molecules, 298.15 K, machine-learned potential, ±0.03 eV)

| reaction | type | ΔH (eV) | Gibbs energy of reaction (eV) |
| --- | --- | --- | --- |
| NCNC(=O)c1cccc(CO)c1 + chlorine, ClCl = NC(Cl)NC(=O)c1cccc(CO)c1 + hydrogen chloride, Cl | chlorination of a saturated carbon | -1.367 | -1.315 |
| NCNC(=O)c1cccc(CO)c1 + water, O = NCN + O=C(O)c1cccc(CO)c1 | hydrolysis of the C(=O)-N bond | 0.256 | 0.216 |
| NCNC(=O)c1cccc(CO)c1 + nitric acid, O[N+](=O)[O-] = NCNC(=O)c1ccc([N+](=O)[O-])c(CO)c1 + water, O | nitration of the aromatic ring with nitric acid | -1.226 | -1.133 |
| NCNC(=O)c1cccc(CO)c1 + methane, C = Cc1cccc(CO)c1 + NCNC=O | exchange of groups with methane | 0.383 | 0.248 |
| NCNC(=O)c1cccc(CO)c1 + nitric acid, O[N+](=O)[O-] = NCNC(=O)c1cccc(CO)c1[N+](=O)[O-] + water, O | nitration of the aromatic ring with nitric acid | -1.067 | -0.978 |
| NCNC(=O)c1cccc(CO)c1 + chlorine, ClCl = NCNC(=O)c1ccc(Cl)c(CO)c1 + hydrogen chloride, Cl | chlorination of the aromatic ring | -1.274 | -1.230 |
| NCNC(=O)c1cccc(CO)c1 + methane, C = methanol, CO + Cc1cccc(C(=O)NCN)c1 | exchange of groups with methane | 0.199 | 0.095 |
| NCNC(=O)c1cccc(CO)c1 + chlorine, ClCl = NCNC(=O)c1cc(Cl)cc(CO)c1 + hydrogen chloride, Cl | chlorination of the aromatic ring | -1.254 | -1.228 |